**Bonds broken and formed (computed, gas phase, 298.15 K, bond dissociation enthalpies in kJ/mol, from a machine-learned potential, ±2 kJ/mol)**

C=CCCCOO + CCl → C=CCC + OOCCCl
Broken: C-C in C=CCCCOO 315.4, C-Cl in CCl 349.7
Formed: C-C in C=CCC 313.6, C-Cl in OOCCCl 354.6
ΔH = 665.1 - 668.2 = -3.1 kJ/mol

CC(=O)OC1CC(=O)N(C(C)C)C1 + BrBr → CC(C)Br + CC(=O)OC1CC(=O)N(Br)C1
Broken: C-N in CC(=O)OC1CC(=O)N(C(C)C)C1 397.0, Br-Br in BrBr 192.5
Formed: C-Br in CC(C)Br 297.8, N-Br in CC(=O)OC1CC(=O)N(Br)C1 226.9
ΔH = 589.5 - 524.7 = 64.8 kJ/mol